## Calculated reaction enthalpies from bond strengths (gas phase, 298.15 K, bond dissociation enthalpies in kJ/mol, ±2 kJ/mol)

Nc1csc(NO)c1 + S -> NS + ONc1cccs1; broken N-C in Nc1csc(NO)c1 435.2, S-H in S 380.5; formed N-S in NS 278.6, C-H in ONc1cccs1 482.1; ΔH 815.7 - 760.7 = 55.0 kJ/mol